# Conformers of N#C/C(S)=C/n1nnnc1OCN[C@@]12CCCC[C@H]1CCC2 (computed, isolated molecules, atoms numbered as in the SMILES, hydrogens last, machine-learned potential, ±0.1 kcal/mol)

conformer,shape,ΔE (kcal/mol)
1,C2-C3-S4-H23 180°; C3-C5-N6-N7 0°; N9-C10-O11-C12 5°; C10-O11-C12-N13 63°; O11-C12-N13-C14 73°; N13 on C14 axial; C22 on C14 equatorial; C20 on C19 equatorial,0.00
2,C2-C3-S4-H23 0°; C3-C5-N6-N7 1°; N9-C10-O11-C12 -6°; C10-O11-C12-N13 -66°; O11-C12-N13-C14 -65°; N13 on C14 axial; C22 on C14 equatorial; C20 on C19 equatorial,0.33
3,C2-C3-S4-H23 0°; C3-C5-N6-N7 0°; N9-C10-O11-C12 -3°; C10-O11-C12-N13 -66°; O11-C12-N13-C14 -74°; N13 on C14 axial; C22 on C14 equatorial; C20 on C19 equatorial,0.37
4,C2-C3-S4-H23 179°; C3-C5-N6-N7 2°; N9-C10-O11-C12 -4°; C10-O11-C12-N13 -64°; O11-C12-N13-C14 -63°; N13 on C14 axial; C22 on C14 equatorial; C20 on C19 equatorial,3.60
5,C2-C3-S4-H23 -179°; C3-C5-N6-N7 -3°; N9-C10-O11-C12 -3°; C10-O11-C12-N13 -63°; O11-C12-N13-C14 -69°; N13 on C14 axial; C22 on C14 equatorial; C20 on C19 equatorial,3.74